# Geometry, computed (isolated molecules, Å, at the energy minimum)

## CSc1ccccc1O[C@H]1CCC[C@@H]([P@](C)[C@H](F)NCC(F)F)C1, C17H25F3NOPS

Rotational constants (GHz): 0.550, 0.064, 0.062

49
C17H25F3NOPS
C -2.9703 -4.1061 0.4549
S -2.2681 -4.8246 -1.0451
C -2.7511 -3.6359 -2.2565
C -3.5532 -4.0462 -3.3176
C -3.9055 -3.1683 -4.3373
C -3.4621 -1.8560 -4.2818
C -2.6622 -1.4202 -3.2284
C -2.2883 -2.3068 -2.2198
O -1.4763 -1.9877 -1.1809
C -0.9630 -0.6609 -1.0737
C -1.9928 0.2846 -0.4774
C -1.3829 1.6665 -0.2663
C -0.1418 1.5921 0.6207
C 0.8869 0.6259 0.0348
P 2.4785 0.4198 0.9579
C 1.9197 0.1159 2.6813
C 2.9646 2.2001 1.1724
F 2.9381 2.8077 -0.1114
N 4.2466 2.2633 1.7533
C 4.7511 3.5860 2.0902
C 4.4664 3.9011 3.5363
F 3.1228 3.9923 3.7423
F 4.9996 5.1090 3.8513
C 0.2649 -0.7568 -0.1869
H -2.7735 -4.8200 1.2520
H -4.0441 -3.9761 0.3471
H -2.4922 -3.1588 0.6848
H -3.8985 -5.0705 -3.3301
H -4.5265 -3.5058 -5.1540
H -3.7361 -1.1551 -5.0575
H -2.3316 -0.3933 -3.2103
H -0.6508 -0.3099 -2.0630
H -2.8762 0.3409 -1.1135
H -2.3111 -0.1328 0.4823
H -2.1212 2.3358 0.1768
H -1.1073 2.0962 -1.2339
H 0.2889 2.5877 0.7309
H -0.4405 1.2512 1.6160
H 1.2059 1.0157 -0.9385
H 1.2513 0.8887 3.0593
H 2.8012 0.0721 3.3183
H 1.4183 -0.8498 2.7343
H 2.2624 2.7730 1.7758
H 4.9106 1.7121 1.2311
H 4.3183 4.3732 1.4693
H 5.8308 3.6094 1.9563
H 4.8569 3.1538 4.2250
H 0.9843 -1.4399 -0.6400
H -0.0409 -1.1924 0.7694

## CSc1ccccc1OC[C@H]1C[C@H](F)[C@H]2[C@@H](Cl)CNC[C@]2(F)C1, C17H22ClF2NOS

Rotational constants (GHz): 0.427, 0.111, 0.106

45
C17H22ClF2NOS
C -2.7011 -3.9179 -1.1525
S -1.8499 -4.3022 0.3930
C -0.1601 -4.1900 -0.1031
C 0.6538 -5.3132 0.0069
C 2.0122 -5.2503 -0.2896
C 2.5588 -4.0499 -0.7155
C 1.7636 -2.9127 -0.8401
C 0.4084 -2.9754 -0.5271
O -0.4316 -1.9126 -0.6082
C 0.1395 -0.6363 -0.8601
C -1.0034 0.3639 -0.7709
C -1.6035 0.4286 0.6364
C -0.7053 1.1670 1.6066
F -1.3749 1.2859 2.8247
C -0.3873 2.5646 1.1120
C 0.3598 3.4403 2.1148
Cl 1.8658 2.6663 2.7165
C 0.7014 4.7897 1.4916
N 1.3794 4.6980 0.2109
C 0.6079 3.9266 -0.7468
C 0.2648 2.5225 -0.2706
F 1.4910 1.8355 -0.1707
C -0.5975 1.7587 -1.2578
H -2.4032 -4.6139 -1.9323
H -3.7631 -4.0392 -0.9504
H -2.4994 -2.8956 -1.4578
H 0.2047 -6.2406 0.3337
H 2.6295 -6.1313 -0.1926
H 3.6108 -3.9847 -0.9547
H 2.2090 -1.9859 -1.1675
H 0.5804 -0.6113 -1.8614
H 0.9275 -0.4329 -0.1349
H -1.7769 -0.0105 -1.4458
H -2.5579 0.9597 0.6008
H -1.7973 -0.5775 1.0061
H 0.2152 0.6202 1.8097
H -1.3518 3.0683 0.9647
H -0.2573 3.5701 3.0003
H -0.2377 5.3309 1.3376
H 1.3103 5.3699 2.1813
H 2.2856 4.2635 0.3415
H 1.1660 3.8494 -1.6801
H -0.3219 4.4629 -0.9555
H -1.5021 2.3453 -1.4350
H -0.0622 1.6958 -2.2081

## CSc1ccccc1OC[C@H]1C[C@H](F)[C@@H]2[C@H](Cl)CNC[C@@]2(F)C1, C17H22ClF2NOS

Rotational constants (GHz): 0.491, 0.104, 0.099

45
C17H22ClF2NOS
C 3.2377 -0.6801 1.5696
S 2.7517 -2.2150 0.7503
C 1.6297 -2.8705 1.9456
C 1.9448 -4.0531 2.6071
C 1.0595 -4.6280 3.5143
C -0.1497 -4.0012 3.7723
C -0.4869 -2.8147 3.1248
C 0.3928 -2.2519 2.2036
O 0.1351 -1.1110 1.5190
C -1.1781 -0.5695 1.5900
C -1.2779 0.5320 0.5565
C -0.2865 1.6599 0.8302
C -0.4672 2.7710 -0.1848
F -1.7461 3.2806 0.0063
C -0.2737 2.2575 -1.6085
C -0.2687 3.3244 -2.7235
Cl -1.3002 4.7584 -2.4399
C -0.6613 2.7148 -4.0635
N -0.0582 1.3921 -4.1146
C -0.8231 0.4539 -3.3021
C -1.1545 1.0509 -1.9267
F -2.4879 1.4907 -1.9725
C -1.0573 -0.0155 -0.8485
H 3.9416 -0.1835 0.9050
H 2.3719 -0.0437 1.7273
H 3.7264 -0.8945 2.5165
H 2.8977 -4.5192 2.3982
H 1.3198 -5.5478 4.0170
H -0.8441 -4.4287 4.4814
H -1.4318 -2.3407 3.3404
H -1.9097 -1.3551 1.3806
H -1.3648 -0.1747 2.5934
H -2.2887 0.9406 0.6245
H -0.4380 2.0717 1.8294
H 0.7356 1.2797 0.7745
H 0.2270 3.5937 -0.0005
H 0.7448 1.8551 -1.6187
H 0.7392 3.7257 -2.7914
H -1.7546 2.6910 -4.1384
H -0.2761 3.3324 -4.8719
H 0.0023 1.0597 -5.0657
H -0.2360 -0.4547 -3.1745
H -1.7858 0.1830 -3.7523
H -1.7858 -0.7970 -1.0802
H -0.0649 -0.4688 -0.8994

## CSc1ccccc1OC[C@H]1C[C@H](F)[C@@H]2[C@@H](Cl)CNC[C@]2(F)C1, C17H22ClF2NOS

Rotational constants (GHz): 0.496, 0.098, 0.094

45
C17H22ClF2NOS
C -2.1094 -1.2965 2.9688
S -3.1208 0.1777 3.2198
C -1.8832 1.3901 3.5555
C -1.8967 2.0447 4.7836
C -0.9920 3.0629 5.0692
C -0.0491 3.4176 4.1173
C -0.0124 2.7751 2.8818
C -0.9326 1.7709 2.5900
O -0.9777 1.1174 1.4020
C -0.1499 1.6001 0.3519
C -0.4740 0.7962 -0.8903
C 0.2038 1.4546 -2.1011
C 0.3017 0.4838 -3.2521
F -1.0060 0.0683 -3.5388
C 1.1683 -0.7424 -2.9219
C 0.7121 -1.9596 -3.7264
Cl 1.0752 -1.6824 -5.4603
C 1.3733 -3.2451 -3.2764
N 1.0572 -3.4025 -1.8662
C 1.7650 -2.4017 -1.0904
C 1.2250 -1.0155 -1.4081
F 2.1929 -0.1314 -0.8769
C -0.0867 -0.6876 -0.7306
H -1.5159 -1.5056 3.8550
H -2.8045 -2.1160 2.7989
H -1.4701 -1.1758 2.0999
H -2.6336 1.7432 5.5148
H -1.0226 3.5626 6.0261
H 0.6688 4.1984 4.3255
H 0.7277 3.0677 2.1536
H -0.3582 2.6611 0.1822
H 0.9054 1.4853 0.6152
H -1.5531 0.8497 -1.0325
H 1.2107 1.7883 -1.8453
H -0.3670 2.3272 -2.4173
H 0.6695 0.9587 -4.1597
H 2.1952 -0.5150 -3.2199
H -0.3647 -2.0732 -3.6637
H 2.4544 -3.1897 -3.4688
H 0.9645 -4.0786 -3.8437
H 1.2965 -4.3299 -1.5478
H 1.6368 -2.5954 -0.0262
H 2.8422 -2.3847 -1.3100
H -0.0151 -0.9401 0.3280
H -0.8510 -1.3327 -1.1646